Isomers, computed (gas phase, 298.15 K)

C4H7ClN2O (±0.8 kJ/mol)

{"isomer": "CC(=O)NC/N=C\\Cl", "relative_enthalpy_kj_per_mol": 0}
{"isomer": "CC(=O)NC/N=C/Cl", "relative_enthalpy_kj_per_mol": 4}

C4H6FNO (±0.7 kJ/mol)

{"isomer": "O=C[C@@H]1N[C@H]1CF", "relative_enthalpy_kj_per_mol": 0}
{"isomer": "O=C[C@@H]1N[C@@H]1CF", "relative_enthalpy_kj_per_mol": 8}

C7H11BO4 (±2 kJ/mol)

{"isomer": "C=C(C)CC(=O)/C=C(\\O)B(O)O", "relative_enthalpy_kj_per_mol": 0}
{"isomer": "OC[C@@H](CB(O)O)c1ccco1", "relative_enthalpy_kj_per_mol": 20}
{"isomer": "O=C(/C=C(\\O)B(O)O)CC1CC1", "relative_enthalpy_kj_per_mol": 41}
{"isomer": "C#CC[C@@H](C)OC(=O)CB(O)O", "relative_enthalpy_kj_per_mol": 50}
{"isomer": "C#CCC(=O)O[C@@H](C)CB(O)O", "relative_enthalpy_kj_per_mol": 72}
{"isomer": "C=CO[C@@H](/C=C\\B(O)O)[C@H]1CO1", "relative_enthalpy_kj_per_mol": 215}

C11H12N2O3 (±1.1 kJ/mol)

{"isomer": "CC[C@@H]1C(=O)N[C@H]1c1ccc([N+](=O)[O-])cc1", "relative_enthalpy_kj_per_mol": 0}
{"isomer": "CC[C@@H]1C(=O)N[C@@H]1c1ccc([N+](=O)[O-])cc1", "relative_enthalpy_kj_per_mol": 2}